# Computed conformers (isolated molecules, atoms numbered as in the SMILES, hydrogens last, from a machine-learned potential, ±0.4 kJ/mol)

## C#C[C@H]1CC[C@@H](S(N)(=O)=O)C1

| conformer | shape | energy above the lowest (kJ/mol) |
| --- | --- | --- |
| 1 | C5-C6-S7-N8 176°; C6-S7-N8-H19 118° | 0.00 |
| 2 | C5-C6-S7-N8 56°; C6-S7-N8-H19 116° | 0.55 |
| 3 | C5-C6-S7-N8 -66°; C6-S7-N8-H19 121° | 0.76 |
| 4 | C5-C6-S7-N8 62°; C6-S7-N8-H19 -116° | 4.09 |
| 5 | C5-C6-S7-N8 180°; C6-S7-N8-H19 117° | 5.67 |

## NCCOCCN

| conformer | shape | energy above the lowest (kJ/mol) |
| --- | --- | --- |
| 1 | H8-N1-C2-C3 52°; N1-C2-C3-O4 -61°; C2-C3-O4-C5 178°; C3-O4-C5-C6 178°; O4-C5-C6-N7 -65° | 0.00 |
| 2 | H8-N1-C2-C3 61°; N1-C2-C3-O4 -65°; C2-C3-O4-C5 176°; C3-O4-C5-C6 -180°; O4-C5-C6-N7 62° | 0.41 |
| 3 | H8-N1-C2-C3 55°; N1-C2-C3-O4 -61°; C2-C3-O4-C5 177°; C3-O4-C5-C6 -177°; O4-C5-C6-N7 61° | 1.70 |
| 4 | H8-N1-C2-C3 -65°; N1-C2-C3-O4 62°; C2-C3-O4-C5 -179°; C3-O4-C5-C6 72°; O4-C5-C6-N7 53° | 4.21 |
| 5 | H8-N1-C2-C3 54°; N1-C2-C3-O4 -61°; C2-C3-O4-C5 179°; C3-O4-C5-C6 -178°; O4-C5-C6-N7 -180° | 5.77 |